Bond strengths, calculated (gas phase, 298.15 K, some bonds left out, from a machine-learned potential, ±2 kJ/mol)

**COC(=O)c1cc(C(N)=O)on1**

| bond | radicals formed | bond dissociation enthalpy (kJ/mol) |
| --- | --- | --- |
| C-O | [CH3] + NC(=O)c1cc(C([O])=O)no1 | 377.9 |
| C-O | C[O] + NC(=O)c1cc([C]=O)no1 | 423.8 |
| C-C | CO[C]=O + NC(=O)c1c[c]no1 | 451.7 |
| C-C | COC(=O)c1c[c]on1 + N[C]=O | 448.6 |
| C-N | COC(=O)c1cc([C]=O)on1 + [NH2] | 431.2 |
| C-H | [CH2]OC(=O)c1cc(C(N)=O)on1 + [H] | 417.3 |
| C-H | COC(=O)c1[c]c(C(N)=O)on1 + [H] | 519.8 |
| N-H | COC(=O)c1cc(C([NH])=O)on1 + [H] | 481.7 |

**COC(=O)c1cc(C)no1**

| bond | radicals formed | bond dissociation enthalpy (kJ/mol) |
| --- | --- | --- |
| C-O | C[O] + Cc1cc([C]=O)on1 | 421.0 |
| C-C | CO[C]=O + Cc1c[c]on1 | 457.2 |
| C-C | COC(=O)c1c[c]no1 + [CH3] | 461.6 |
| C-H | [CH2]OC(=O)c1cc(C)no1 + [H] | 414.6 |
| C-H | [CH2]c1cc(C(=O)OC)on1 + [H] | 390.0 |